# Electron affinities of radicals, computed (gas phase, 298.15 K, ±0.5 kcal/mol)

radical: anion, electron affinity (kcal/mol)
[NH]C1CCCC2CCC12: [NH-]C1CCCC2CCC12, 20.9
[NH]C1CCCCCC1: [NH-]C1CCCCCC1, 19.7